# Conformers (calculated, gas phase, atoms numbered as in the SMILES, hydrogens last, machine-learned potential, ±0.1 kcal/mol)

## COC(=O)[C@@H]1CC[C@@](C)(NC(=O)c2ncn[nH]2)[C@@H](Cl)[C@H](C(=O)O)N1

| conformer | shape | energy above the lowest (kcal/mol) |
| --- | --- | --- |
| 1 | C1-O2-C3-O4 0°; O2-C3-C5-C6 -57°; C7-C8-N10-C11 179°; C8-N10-C11-O12 1°; N10-C11-C13-N14 0°; hydrogen bond N24-H···O4 2.16 Å | 0.00 |
| 2 | C1-O2-C3-O4 0°; O2-C3-C5-C6 156°; C7-C8-N10-C11 -62°; C8-N10-C11-O12 -4°; N10-C11-C13-N14 -2°; hydrogen bond O23-H···N24 1.87 Å | 1.64 |
| 3 | C1-O2-C3-O4 0°; O2-C3-C5-C6 -50°; C7-C8-N10-C11 175°; C8-N10-C11-O12 2°; N10-C11-C13-N14 1°; hydrogen bond N24-H···O22 2.11 Å | 1.85 |
| 4 | C1-O2-C3-O4 -1°; O2-C3-C5-C6 -86°; C7-C8-N10-C11 60°; C8-N10-C11-O12 -6°; N10-C11-C13-N14 1° | 1.86 |
| 5 | C1-O2-C3-O4 0°; O2-C3-C5-C6 142°; C7-C8-N10-C11 179°; C8-N10-C11-O12 3°; N10-C11-C13-N14 0° | 2.19 |

## COC(=O)[C@@H]1CC[C@@](C)(NC(=O)c2ncn[nH]2)[C@H](Cl)[C@H](C(=O)O)N1

| conformer | shape | energy above the lowest (kcal/mol) |
| --- | --- | --- |
| 1 | C1-O2-C3-O4 4°; O2-C3-C5-C6 162°; C7-C8-N10-C11 -176°; C8-N10-C11-O12 -4°; N10-C11-C13-N14 0° | 0.00 |
| 2 | C1-O2-C3-O4 -1°; O2-C3-C5-C6 -69°; C7-C8-N10-C11 -53°; C8-N10-C11-O12 6°; N10-C11-C13-N14 2°; hydrogen bond N24-H···O4 2.16 Å | 0.40 |
| 3 | C1-O2-C3-O4 -1°; O2-C3-C5-C6 -81°; C7-C8-N10-C11 54°; C8-N10-C11-O12 0°; N10-C11-C13-N14 1° | 2.24 |
| 4 | C1-O2-C3-O4 1°; O2-C3-C5-C6 -43°; C7-C8-N10-C11 -173°; C8-N10-C11-O12 -5°; N10-C11-C13-N14 -1° | 2.51 |
| 5 | C1-O2-C3-O4 1°; O2-C3-C5-C6 -44°; C7-C8-N10-C11 60°; C8-N10-C11-O12 -6°; N10-C11-C13-N14 -2° | 4.74 |

## COC(=O)[C@@H]1CC[C@](C)(NC(=O)c2ncn[nH]2)[C@@H](Cl)[C@@H](C(=O)O)N1

| conformer | shape | energy above the lowest (kcal/mol) |
| --- | --- | --- |
| 1 | C1-O2-C3-O4 0°; O2-C3-C5-C6 105°; C7-C8-N10-C11 175°; C8-N10-C11-O12 4°; N10-C11-C13-N14 0°; hydrogen bond N24-H···O22 2.15 Å | 0.00 |
| 2 | C1-O2-C3-O4 0°; O2-C3-C5-C6 98°; C7-C8-N10-C11 54°; C8-N10-C11-O12 -3°; N10-C11-C13-N14 1°; hydrogen bond N24-H···O22 2.15 Å | 0.28 |
| 3 | C1-O2-C3-O4 0°; O2-C3-C5-C6 -47°; C7-C8-N10-C11 62°; C8-N10-C11-O12 -6°; N10-C11-C13-N14 -1°; hydrogen bond N24-H···O4 2.14 Å | 4.35 |
| 4 | C1-O2-C3-O4 3°; O2-C3-C5-C6 172°; C7-C8-N10-C11 -60°; C8-N10-C11-O12 -1°; N10-C11-C13-N14 -1° | 4.62 |
| 5 | C1-O2-C3-O4 1°; O2-C3-C5-C6 171°; C7-C8-N10-C11 60°; C8-N10-C11-O12 -5°; N10-C11-C13-N14 -1° | 5.50 |

## O=C(OCC(F)F)N1CC[C@@H](COc2cnns2)[C@H]2OCO[C@@H]21

| conformer | shape | energy above the lowest (kcal/mol) |
| --- | --- | --- |
| 1 | O1-C2-O3-C4 3°; C2-O3-C4-C5 -78°; O3-C4-C5-F6 -176°; O1-C2-N8-C9 17°; C10-C11-C12-O13 -60° | 0.00 |
| 2 | O1-C2-O3-C4 -1°; C2-O3-C4-C5 78°; O3-C4-C5-F6 59°; O1-C2-N8-C9 -158°; C10-C11-C12-O13 57° | 0.75 |
| 3 | O1-C2-O3-C4 -9°; C2-O3-C4-C5 -103°; O3-C4-C5-F6 -62°; O1-C2-N8-C9 16°; C10-C11-C12-O13 -61° | 1.06 |
| 4 | O1-C2-O3-C4 3°; C2-O3-C4-C5 -177°; O3-C4-C5-F6 -69°; O1-C2-N8-C9 18°; C10-C11-C12-O13 -60° | 1.10 |
| 5 | O1-C2-O3-C4 4°; C2-O3-C4-C5 -79°; O3-C4-C5-F6 -60°; O1-C2-N8-C9 18°; C10-C11-C12-O13 -162° | 1.46 |

## O=C(OCC(F)F)N1CC[C@@H](COc2cnns2)[C@H]2OCO[C@H]21

| conformer | shape | energy above the lowest (kcal/mol) |
| --- | --- | --- |
| 1 | O1-C2-O3-C4 0°; C2-O3-C4-C5 -78°; O3-C4-C5-F6 -60°; O1-C2-N8-C9 -176°; C10-C11-C12-O13 -178° | 0.00 |
| 2 | O1-C2-O3-C4 1°; C2-O3-C4-C5 80°; O3-C4-C5-F6 179°; O1-C2-N8-C9 -174°; C10-C11-C12-O13 -171° | 0.29 |
| 3 | O1-C2-O3-C4 0°; C2-O3-C4-C5 79°; O3-C4-C5-F6 176°; O1-C2-N8-C9 7°; C10-C11-C12-O13 -174° | 0.73 |
| 4 | O1-C2-O3-C4 -1°; C2-O3-C4-C5 79°; O3-C4-C5-F6 177°; O1-C2-N8-C9 9°; C10-C11-C12-O13 -60° | 0.74 |
| 5 | O1-C2-O3-C4 1°; C2-O3-C4-C5 -80°; O3-C4-C5-F6 -179°; O1-C2-N8-C9 9°; C10-C11-C12-O13 -174° | 0.88 |

## CO[C@@H](c1ccccc1)N(C)C

| conformer | shape | energy above the lowest (kcal/mol) |
| --- | --- | --- |
| 1 | C1-O2-C3-C4 79°; O2-C3-C4-C5 -165°; O2-C3-N10-C11 64° | 0.00 |
| 2 | C1-O2-C3-C4 70°; O2-C3-C4-C5 57°; O2-C3-N10-C11 -178° | 1.26 |
| 3 | C1-O2-C3-C4 -61°; O2-C3-C4-C5 92°; O2-C3-N10-C11 51° | 1.73 |
| 4 | C1-O2-C3-C4 69°; O2-C3-C4-C5 36°; O2-C3-N10-C11 168° | 2.40 |
| 5 | C1-O2-C3-C4 -71°; O2-C3-C4-C5 168°; O2-C3-N10-C11 -76° | 3.49 |